# Calculated proton affinities (isolated molecules, 298.15 K, machine-learned potential, ±2 kJ/mol)

## CN(C)CC(=O)OCF

ion formed: atom, proton affinity (kJ/mol)
C[NH+](C)CC(=O)OCF: N, 944

## CN(C)CC(=O)OCO

C[NH+](C)CC(=O)OCO: N, 953

## CN(C)CC(=O)OCS

C[NH+](C)CC(=O)OCS: N, 956
CN(C)CC(=O)OC[SH2+]: S, 780